Geometry and vibrations (calculated, isolated molecules, Å, at the energy minimum)

**O=C(Nc1c(C(F)(F)F)ccc2ncnnc12)NC1CCCCC1, C15H16F3N5O**

40
O=C(Nc1c(C(F)(F)F)ccc2ncnnc12)NC1CCCCC1
C 1.3063 0.9993 1.9129
C 3.6177 1.1662 3.5854
C -0.9242 -0.3135 -2.8275
C -3.3014 -2.0374 -2.8923
C -1.4906 -0.9322 -1.5525
N -1.2258 -0.1084 -0.3817
H 0.7859 0.6606 6.9872
N 0.1199 0.8729 1.2026
C 1.2067 0.9089 3.3426
C -2.7318 -1.4304 -4.1702
C 2.5550 1.2343 1.3796
C 0.0216 -0.0683 0.1553
C 0.9597 0.7408 5.9237
N -0.1627 0.6564 5.1614
C 2.8372 1.5259 -0.0728
H -1.8091 0.7000 -0.2435
H -2.8655 -3.0292 -2.7413
H -2.9397 -2.0814 -5.0202
N -0.0267 0.7407 3.8693
H -3.4919 -0.2021 -1.7852
F 1.7556 1.8472 -0.7782
H -0.6806 0.8753 1.8227
H 4.4879 1.2125 4.2219
C -2.9882 -1.1697 -1.6771
C 3.6969 1.2871 2.2282
H -0.9875 -1.8849 -1.3759
C -1.2319 -1.1901 -4.0369
O 0.9456 -0.7709 -0.1901
H -0.8355 -0.7297 -4.9422
H -3.2315 -0.4774 -4.3694
H -1.3772 0.6744 -2.9648
H -0.7212 -2.1506 -3.9211
N 2.1943 0.9067 5.5103
H 4.6587 1.4469 1.7627
F 3.6688 2.5837 -0.1535
C 2.3438 0.9960 4.1697
H -3.3639 -1.6309 -0.7627
H -4.3793 -2.1764 -2.9814
F 3.4549 0.5185 -0.6865
H 0.1498 -0.1709 -2.7085

Frequencies (harmonic, cm-1): 21, 28, 44, 62, 67, 74, 98, 129, 142, 156, 203, 208, 225, 235, 263, 283, 312, 339, 345, 357, 383, 421, 429, 439, 463, 472, 495, 510, 530, 566, 577, 593, 606, 637, 640, 666, 714, 742, 754, 765, 800, 818, 818, 848, 861, 867, 894, 908, 924, 945, 954, 972, 992, 997, 1037, 1040, 1052, 1073, 1095, 1108, 1129, 1129, 1152, 1165, 1171, 1181, 1221, 1224, 1233, 1255, 1284, 1292, 1295, 1301, 1318, 1338, 1346, 1353, 1374, 1387, 1388, 1390, 1402, 1415, 1427, 1467, 1487, 1492, 1494, 1499, 1511, 1517, 1537, 1545, 1554, 1627, 1676, 1787, 3003, 3012, 3019, 3026, 3028, 3063, 3079, 3080, 3082, 3086, 3095, 3205, 3210, 3224, 3530, 3617
Zero-point energy: 195.5 kcal/mol
Entropy at 298.15 K (vibrations below 60 cm^-1 counted as 60): 614.5 J/(mol K)
Rotational constants (GHz): 0.412, 0.135, 0.107

**C=CO[C@H](N)/C=C/C(C)C, C8H15NO**

25
C=CO[C@H](N)/C=C/C(C)C
H 0.7049 2.9023 0.6024
H 1.2389 1.4692 -1.1960
O 2.3682 0.8509 0.3993
H -2.5052 -3.2991 1.1560
H -3.3281 -1.2004 -0.9801
H -2.8277 -1.6032 1.5157
H -1.5068 0.2759 0.2149
H 0.0882 1.6549 1.4663
N 0.2552 2.0011 0.5304
H 4.1880 1.5891 0.7840
H 1.1248 -1.0818 -0.5465
H -3.0062 -2.9080 -1.2829
H 2.2703 3.3208 -0.9126
C 3.1543 3.0095 -0.3785
C -0.8428 -0.5433 -0.0451
C 1.0677 1.0744 -0.1912
H 4.0039 3.6729 -0.3856
H -2.1330 -1.6670 -2.1907
C -2.0523 -2.3092 1.2133
C -1.4637 -1.9040 -0.1366
C 3.2730 1.8466 0.2690
H -0.6833 -2.6196 -0.4082
H -1.2875 -2.3237 1.9884
C 0.4439 -0.2853 -0.2703
C -2.5447 -1.9228 -1.2155

Frequencies (harmonic, cm-1): 36, 74, 96, 110, 173, 205, 225, 229, 258, 280, 336, 358, 386, 430, 489, 507, 592, 672, 714, 826, 832, 848, 871, 932, 934, 962, 974, 985, 1000, 1006, 1012, 1136, 1159, 1173, 1207, 1224, 1245, 1286, 1323, 1344, 1348, 1370, 1386, 1400, 1419, 1445, 1455, 1494, 1496, 1508, 1517, 1666, 1673, 1730, 3028, 3030, 3036, 3041, 3100, 3106, 3116, 3118, 3143, 3168, 3175, 3197, 3267, 3516, 3608
Zero-point energy: 138.7 kcal/mol
Entropy at 298.15 K (vibrations below 60 cm^-1 counted as 60): 446.1 J/(mol K)
Rotational constants (GHz): 3.660, 0.486, 0.480